Geometry of CC(C)(C)[C@@](O)(c1cocn1)c1nncs1, C10H13N3O2S (calculated, isolated molecules, Å, at the energy minimum)

29
CC(C)(C)[C@@](O)(c1cocn1)c1nncs1
C -0.3274 0.8447 1.7735
C -1.0507 0.4260 0.4959
C -2.1565 -0.5701 0.8446
C -1.6760 1.6638 -0.1467
C -0.0784 -0.2416 -0.5392
O -0.7955 -0.5399 -1.7278
C 1.0847 0.6457 -0.8980
C 2.2940 0.8363 -0.3286
O 2.9703 1.7601 -1.0785
C 2.1236 2.0702 -2.0748
N 0.9928 1.4508 -2.0310
C 0.4397 -1.5701 -0.0370
N 1.2807 -1.7172 0.9421
N 1.5841 -3.0322 1.1889
C 0.9521 -3.8266 0.3755
S -0.0564 -3.0474 -0.7687
H -1.0607 1.2514 2.4707
H 0.1738 0.0060 2.2520
H 0.4114 1.6214 1.5778
H -2.9036 -0.0746 1.4648
H -1.7667 -1.4179 1.4087
H -2.6483 -0.9421 -0.0532
H -2.3545 2.1288 0.5686
H -2.2472 1.4050 -1.0363
H -0.9206 2.3998 -0.4209
H -0.5834 0.1567 -2.3622
H 2.7927 0.4235 0.5263
H 2.4597 2.7874 -2.8014
H 1.0662 -4.8978 0.4147

Rotational constants (GHz): 0.700, 0.434, 0.358